Distorted molecules, computed positions (bohr) and forces (hartree/bohr, ±0.00018). Atoms in the order of the SMILES, hydrogens last

CSCOCC(C)C

Energy above the relaxed shape: 0.0103 hartree

Positions:
C1 -5.104 2.423 -2.404
S2 -4.329 -0.831 -3.283
C3 -3.815 -1.976 -0.084
O4 -1.753 -0.927 1.179
C5 0.603 -1.729 0.103
C6 2.695 -0.383 1.611
C7 2.444 2.423 1.459
C8 5.255 -1.447 0.665
H9 -6.761 2.524 -1.378
H10 -3.494 3.242 -1.429
H11 -5.379 3.513 -4.218
H12 -3.632 -3.995 -0.292
H13 -5.493 -1.566 1.051
H14 0.708 -3.800 0.279
H15 0.673 -1.132 -1.964
H16 2.462 -0.968 3.568
H17 0.710 3.194 2.112
H18 3.992 3.334 2.546
H19 2.760 2.989 -0.542
H20 5.411 -3.481 0.848
H21 6.734 -0.526 1.798
H22 5.482 -0.931 -1.288

Forces:
C1 0.0351 0.0048 -0.0513
S2 -0.0049 0.0114 0.0077
C3 -0.0079 0.0066 -0.0002
O4 0.0042 -0.0033 -0.0083
C5 -0.0022 0.0202 -0.0041
C6 -0.0067 -0.0388 -0.0060
C7 0.0405 0.0153 -0.0196
C8 -0.0073 0.0235 0.0180
H9 -0.0328 0.0000 0.0243
H10 -0.0020 0.0002 0.0032
H11 0.0034 -0.0131 0.0191
H12 0.0019 -0.0108 0.0003
H13 0.0032 0.0004 -0.0024
H14 0.0034 0.0044 -0.0032
H15 0.0002 -0.0099 0.0232
H16 -0.0009 -0.0016 0.0037
H17 -0.0169 0.0005 0.0048
H18 -0.0085 -0.0045 -0.0050
H19 -0.0050 0.0009 0.0106
H20 -0.0023 -0.0017 0.0020
H21 0.0004 -0.0060 -0.0069
H22 0.0050 0.0016 -0.0097

Bond to hydrogen, length, relaxed length, force on H away from its neighbour:
C1–H9 1.952 2.057 0.0406
C1–H10 2.053 2.054 0.0000
C1–H11 2.134 2.054 -0.0234
C3–H12 2.038 2.067 0.0108
C3–H13 2.067 2.056 -0.0038
C5–H14 2.081 2.073 -0.0045
C5–H15 2.153 2.071 -0.0250
C6–H16 2.056 2.066 0.0041
C7–H17 2.007 2.054 0.0164
C7–H18 2.099 2.060 -0.0108
C7–H19 2.103 2.065 -0.0106
C8–H20 2.048 2.059 0.0017
C8–H21 2.078 2.059 -0.0061
C8–H22 2.033 2.063 0.0103

Fc1ccc(-c2cnn[nH]2)cc1

Energy above the relaxed shape: 0.0163 hartree

Positions:
F1 -1.160 3.777 -6.588
C2 -0.776 2.601 -4.328
C3 0.440 3.778 -2.537
C4 0.804 2.490 -0.214
C5 -0.008 -0.030 0.065
C6 0.400 -1.288 2.414
C7 0.689 -0.501 4.963
N8 1.025 -2.480 6.428
N9 1.061 -4.575 5.104
N10 0.679 -3.875 2.674
C11 -1.205 -1.198 -1.936
C12 -1.650 0.065 -4.233
H13 1.067 5.669 -2.727
H14 1.859 3.355 1.316
H15 0.492 1.385 5.657
H16 0.817 -5.179 1.368
H17 -2.023 -3.115 -1.687
H18 -2.613 -0.827 -5.731

Forces:
F1 0.0014 0.0008 0.0096
C2 -0.0446 -0.0542 -0.0833
C3 0.0284 0.0131 0.0789
C4 0.0015 -0.0082 -0.0111
C5 0.0092 0.0333 -0.0039
C6 0.0136 -0.0334 0.0480
C7 -0.0136 0.0113 -0.0520
N8 0.0064 -0.0279 0.0225
N9 -0.0015 0.0141 -0.0086
N10 -0.0031 0.0367 0.0221
C11 -0.0264 -0.0173 -0.0281
C12 0.0237 0.0187 0.0463
H13 0.0047 0.0132 -0.0044
H14 -0.0031 0.0015 -0.0029
H15 0.0014 0.0041 0.0046
H16 0.0000 -0.0166 -0.0195
H17 0.0096 0.0145 -0.0028
H18 -0.0077 -0.0035 -0.0154

Bond to hydrogen, length, relaxed length, force on H away from its neighbour:
C3–H13 2.001 2.040 0.0144
C4–H14 2.050 2.041 -0.0031
C7–H15 2.019 2.030 0.0053
N10–H16 1.851 1.897 0.0255
C11–H17 2.099 2.044 -0.0173
C12–H18 1.992 2.042 0.0169